## Bond lengths and angles of C#CC[C@@](N)(O)c1ccc(OC)cc1, calculated (gas phase, atoms numbered as in the SMILES, hydrogens last)

bond	length (Å)
C1#C2	1.206
C2-C3	1.461
C3-C4	1.543
C4-N5	1.443
C4-O6	1.424
C4-C7	1.514
C7:C8	1.398
C8:C9	1.383
C9:C10	1.396
C10-O11	1.360
O11-C12	1.414
C10:C13	1.391
C13:C14	1.396
C14:C7	1.388
C1-H15	1.062
C3-H16	1.089
C3-H17	1.089
N5-H18	1.013
N5-H19	1.012
O6-H20	0.963
C8-H21	1.081
C9-H22	1.080
C12-H23	1.091
C12-H24	1.085
C12-H25	1.091
C13-H26	1.079
C14-H27	1.079

angle	value (degrees)
C1-C2-C3	176.1
C2-C3-C4	111.1
C3-C4-N5	108.1
C3-C4-O6	109.0
C3-C4-C7	109.4
N5-C4-O6	113.5
N5-C4-C7	109.7
O6-C4-C7	107.0
C4-C7-C8	119.9
C4-C7-C14	121.5
C8-C7-C14	118.6
C7-C8-C9	120.9
C8-C9-C10	120.1
C9-C10-O11	115.8